# Conformers, computed (isolated molecules, atoms numbered as in the SMILES, hydrogens last, from a machine-learned potential, ±0.4 kJ/mol)

## O=C(N[C@H]1CN[C@]23CCC[C@H]2CC[C@H]3C1)n1cnnn1

| conformer | shape | ΔE (kJ/mol) |
| --- | --- | --- |
| 1 | O1-C2-N3-C4 -2°; C2-N3-C4-C5 156°; O1-C2-N16-C17 0°; N3 on C4 equatorial; C8 on C7 axial; C11 on C7 equatorial; C13 on C14 equatorial | 0.0 |
| 2 | O1-C2-N3-C4 3°; C2-N3-C4-C5 -67°; O1-C2-N16-C17 1°; N3 on C4 equatorial; C8 on C7 axial; C11 on C7 equatorial; C13 on C14 equatorial | 3.0 |
| 3 | O1-C2-N3-C4 2°; C2-N3-C4-C5 82°; O1-C2-N16-C17 0°; N3 on C4 equatorial; C8 on C7 axial; C11 on C7 equatorial; C13 on C14 equatorial | 5.3 |
| 4 | O1-C2-N3-C4 3°; C2-N3-C4-C5 -66°; O1-C2-N16-C17 1°; N3 on C4 equatorial; C8 on C7 axial; C11 on C7 equatorial; C13 on C14 equatorial | 9.3 |
| 5 | O1-C2-N3-C4 4°; C2-N3-C4-C5 81°; O1-C2-N16-C17 2° | 19.4 |

## O=C(N[C@H]1CN[C@]23CCC[C@H]2CC[C@@H]3C1)n1cnnn1

| conformer | shape | ΔE (kJ/mol) |
| --- | --- | --- |
| 1 | O1-C2-N3-C4 0°; C2-N3-C4-C5 118°; O1-C2-N16-C17 1°; N3 on C4 axial; C8 on C7 equatorial; C11 on C7 axial; C13 on C14 equatorial | 0.0 |
| 2 | O1-C2-N3-C4 -6°; C2-N3-C4-C5 157°; O1-C2-N16-C17 -2°; N3 on C4 axial; C8 on C7 equatorial; C11 on C7 axial; C13 on C14 equatorial | 0.0 |
| 3 | O1-C2-N3-C4 3°; C2-N3-C4-C5 -56°; O1-C2-N16-C17 -1°; hydrogen bond N6-H···O1 2.29 Å | 4.5 |
| 4 | O1-C2-N3-C4 1°; C2-N3-C4-C5 -62°; O1-C2-N16-C17 0°; N3 on C4 equatorial; C8 on C7 axial; C11 on C7 equatorial; C13 on C14 axial | 5.3 |
| 5 | O1-C2-N3-C4 -3°; C2-N3-C4-C5 150°; O1-C2-N16-C17 -1°; N3 on C4 equatorial; C8 on C7 axial; C11 on C7 equatorial; C13 on C14 axial | 5.5 |

## O=C(N[C@H]1CN[C@@]23CCC[C@H]2CC[C@H]3C1)n1cnnn1

| conformer | shape | ΔE (kJ/mol) |
| --- | --- | --- |
| 1 | O1-C2-N3-C4 -6°; C2-N3-C4-C5 160°; O1-C2-N16-C17 -3°; N3 on C4 axial; C8 on C7 axial; C11 on C7 equatorial; C13 on C14 axial | 0.0 |
| 2 | O1-C2-N3-C4 -4°; C2-N3-C4-C5 161°; O1-C2-N16-C17 -2°; N3 on C4 axial; C8 on C7 axial; C11 on C7 equatorial; C13 on C14 axial | 15.0 |
| 3 | O1-C2-N3-C4 169°; C2-N3-C4-C5 168°; O1-C2-N16-C17 1°; N3 on C4 axial; C8 on C7 axial; C11 on C7 equatorial; C13 on C14 axial | 24.6 |
| 4 | O1-C2-N3-C4 2°; C2-N3-C4-C5 82°; O1-C2-N16-C17 -1° | 27.7 |
| 5 | O1-C2-N3-C4 -8°; C2-N3-C4-C5 160°; O1-C2-N16-C17 153°; N3 on C4 axial; C8 on C7 axial; C11 on C7 equatorial; C13 on C14 axial | 33.2 |

## O=C(N[C@H]1CN[C@]23CCS[C@@H]2CN[C@H]13)[C@@H]1CCSC1

| conformer | shape | ΔE (kJ/mol) |
| --- | --- | --- |
| 1 | O1-C2-N3-C4 -3°; C2-N3-C4-C5 170°; O1-C2-C15-C16 -94° | 0.0 |
| 2 | O1-C2-N3-C4 -3°; C2-N3-C4-C5 173°; O1-C2-C15-C16 127° | 6.7 |
| 3 | O1-C2-N3-C4 -3°; C2-N3-C4-C5 163°; O1-C2-C15-C16 -9° | 10.2 |
| 4 | O1-C2-N3-C4 -9°; C2-N3-C4-C5 169°; O1-C2-C15-C16 85° | 12.1 |

## O=C(N[C@H]1CNC[C@H]2CCCC[C@H]21)[C@H]1OCCc2ccccc21

| conformer | shape | ΔE (kJ/mol) |
| --- | --- | --- |
| 1 | O1-C2-N3-C4 -4°; C2-N3-C4-C5 155°; O1-C2-C14-O15 159°; N3 on C4 equatorial; C9 on C8 equatorial; C12 on C13 axial; C7 on C8 axial; C4 on C13 equatorial | 0.0 |
| 2 | O1-C2-N3-C4 -5°; C2-N3-C4-C5 149°; O1-C2-C14-O15 158°; N3 on C4 equatorial; C9 on C8 equatorial; C12 on C13 axial; C7 on C8 axial; C4 on C13 equatorial | 0.0 |
| 3 | O1-C2-N3-C4 -1°; C2-N3-C4-C5 83°; O1-C2-C14-O15 160°; N3 on C4 equatorial; C9 on C8 equatorial; C12 on C13 axial; C7 on C8 axial; C4 on C13 equatorial | 0.8 |
| 4 | O1-C2-N3-C4 3°; C2-N3-C4-C5 -42°; O1-C2-C14-O15 159°; N3 on C4 equatorial; C9 on C8 equatorial; C12 on C13 axial; C7 on C8 axial; C4 on C13 equatorial | 10.6 |
| 5 | O1-C2-N3-C4 -7°; C2-N3-C4-C5 144°; O1-C2-C14-O15 158° | 29.1 |

## O=C(N[C@H]1CNC[C@H]2CCCC[C@H]21)[C@@H]1OCCc2ccccc21

| conformer | shape | ΔE (kJ/mol) |
| --- | --- | --- |
| 1 | O1-C2-N3-C4 5°; C2-N3-C4-C5 94°; O1-C2-C14-O15 -160°; N3 on C4 equatorial; C9 on C8 equatorial; C12 on C13 axial; C7 on C8 axial; C4 on C13 equatorial | 0.0 |
| 2 | O1-C2-N3-C4 -170°; C2-N3-C4-C5 127°; O1-C2-C14-O15 -130°; N3 on C4 equatorial; C9 on C8 equatorial; C12 on C13 axial; C7 on C8 axial; C4 on C13 equatorial | 17.7 |